Conformers, calculated (gas phase, atoms numbered as in the SMILES, hydrogens last, from a machine-learned potential, ±0.4 kJ/mol)

**OCc1cccc(/C=C/CF)c1**

{"conformer": "1", "shape": "H13-O1-C2-C3 57°; O1-C2-C3-C4 -138°; C6-C7-C8-C9 3°; C8-C9-C10-F11 -122°", "delta_e_kj_per_mol": 0.00}
{"conformer": "2", "shape": "H13-O1-C2-C3 56°; O1-C2-C3-C4 -140°; C6-C7-C8-C9 178°; C8-C9-C10-F11 0°", "delta_e_kj_per_mol": 0.55}
{"conformer": "3", "shape": "H13-O1-C2-C3 174°; O1-C2-C3-C4 163°; C6-C7-C8-C9 7°; C8-C9-C10-F11 -123°", "delta_e_kj_per_mol": 3.51}
{"conformer": "4", "shape": "H13-O1-C2-C3 172°; O1-C2-C3-C4 -22°; C6-C7-C8-C9 -171°; C8-C9-C10-F11 -121°", "delta_e_kj_per_mol": 3.99}
{"conformer": "5", "shape": "H13-O1-C2-C3 -178°; O1-C2-C3-C4 10°; C6-C7-C8-C9 2°; C8-C9-C10-F11 0°", "delta_e_kj_per_mol": 4.76}

**OCc1cccc(/C=C\CF)c1**

{"conformer": "1", "shape": "H13-O1-C2-C3 57°; O1-C2-C3-C4 -137°; C6-C7-C8-C9 39°; C8-C9-C10-F11 -95°", "delta_e_kj_per_mol": 0.00}
{"conformer": "2", "shape": "H13-O1-C2-C3 54°; O1-C2-C3-C4 59°; C6-C7-C8-C9 -36°; C8-C9-C10-F11 -144°", "delta_e_kj_per_mol": 0.54}
{"conformer": "3", "shape": "H13-O1-C2-C3 175°; O1-C2-C3-C4 159°; C6-C7-C8-C9 -147°; C8-C9-C10-F11 145°", "delta_e_kj_per_mol": 1.91}
{"conformer": "4", "shape": "H13-O1-C2-C3 176°; O1-C2-C3-C4 -6°; C6-C7-C8-C9 -143°; C8-C9-C10-F11 -94°", "delta_e_kj_per_mol": 2.37}
{"conformer": "5", "shape": "H13-O1-C2-C3 173°; O1-C2-C3-C4 -22°; C6-C7-C8-C9 -39°; C8-C9-C10-F11 96°", "delta_e_kj_per_mol": 3.87}